**Calculated electron affinities of radicals (isolated molecules, 298.15 K, ±0.5 kcal/mol)**

| radical | anion | electron affinity (kcal/mol) |
| --- | --- | --- |
| NCC[N]C(=O)C(CN)CF | NCC[N-]C(=O)C(CN)CF | 72.0 |
| NCCNC(=O)[C](CN)CF | NCCNC(=O)[C-](CN)CF | 47.7 |